Distorted molecules, computed positions (Å) and forces (kJ/mol/Å, ±0.9). Atoms in the order of the SMILES, hydrogens last

C=C[C@H](CCO)OC/C=C/F

Energy above the relaxed shape: 151.8 kJ/mol

C1: at (-0.191, -1.976, -2.498); force (102.5, 250.6, 543.8)
C2: at (-0.493, -1.662, -1.141); force (-270.9, -272.5, -434.6)
C3: at (0.308, -0.928, -0.183); force (76.5, 221.1, -122.8)
C4: at (0.712, -1.736, 1.011); force (241.5, 33.3, -152.0)
C5: at (1.611, -0.907, 1.948); force (-326.6, -121.8, 132.9)
O6: at (0.790, -0.022, 2.712); force (-3.3, 44.8, -8.0)
O7: at (-0.417, 0.300, 0.192); force (75.4, -376.6, 312.0)
C8: at (-0.524, 1.242, -0.732); force (-180.9, 94.6, -200.0)
C9: at (-1.411, 2.267, -0.190); force (182.3, 588.8, 110.9)
C10: at (-0.896, 3.589, 0.125); force (-418.4, -437.8, -81.2)
F11: at (-1.808, 4.527, 0.549); force (124.7, -69.7, -30.7)
H12: at (0.738, -1.553, -2.817); force (42.9, -14.9, -65.7)
H13: at (-0.771, -2.573, -3.101); force (-122.6, -99.2, -108.4)
H14: at (-1.540, -2.026, -0.850); force (158.7, 52.3, 15.6)
H15: at (1.216, -0.562, -0.742); force (-37.8, -32.8, 57.5)
H16: at (1.306, -2.567, 0.542); force (-33.8, 52.0, 54.9)
H17: at (-0.137, -2.178, 1.429); force (-117.1, -46.8, 120.2)
H18: at (1.998, -1.572, 2.704); force (67.6, -9.6, -1.1)
H19: at (2.332, -0.385, 1.413); force (146.7, 73.4, -91.8)
H20: at (0.196, 0.458, 2.112); force (39.5, -30.5, 8.9)
H21: at (-0.962, 0.844, -1.662); force (19.6, 10.3, -5.0)
H22: at (0.384, 1.704, -0.939); force (197.3, 68.6, -68.8)
H23: at (-2.453, 2.141, -0.037); force (-66.8, -35.6, 12.2)
H24: at (0.088, 3.917, -0.023); force (102.9, 57.8, 1.6)

Bond to hydrogen, length, relaxed length, force on H away from its neighbour:
C1–H12 1.069 1.083 51.0
C1–H13 1.028 1.080 190.4
C2–H14 1.146 1.084 -157.6
C3–H15 1.127 1.099 -69.6
C4–H16 1.124 1.092 -79.2
C4–H17 1.044 1.093 163.1
C5–H18 1.079 1.089 29.4
C5–H19 1.039 1.098 186.0
O6–H20 0.971 0.963 -44.7
C8–H21 1.102 1.094 -7.3
C8–H22 1.040 1.096 216.5
C9–H23 1.061 1.081 71.6
C10–H24 1.048 1.081 114.5

C#CC/C=N\O

Energy above the relaxed shape: 132.7 kJ/mol

C1: at (-0.114, 2.500, -1.365); force (3.8, -450.1, 378.2)
C2: at (-0.115, 1.512, -0.548); force (1.1, 541.6, -431.8)
C3: at (-0.125, 0.382, 0.344); force (-99.0, 239.8, 208.9)
C4: at (0.193, -0.803, -0.295); force (278.5, -761.8, -500.1)
N5: at (0.310, -2.083, 0.065); force (-152.2, 436.8, 303.5)
O6: at (-0.094, -1.921, 1.599); force (95.3, -315.2, -120.1)
H7: at (-0.084, 3.350, -2.011); force (-2.9, -18.0, 10.5)
H8: at (0.533, 0.570, 1.197); force (-2.0, -12.9, 3.5)
H9: at (-1.120, 0.259, 0.763); force (-21.5, 10.6, 30.9)
H10: at (0.501, -0.927, -1.406); force (-64.1, 128.9, 147.5)
H11: at (0.047, -2.887, 1.863); force (-37.2, 200.1, -30.8)

Bond to hydrogen, length, relaxed length, force on H away from its neighbour:
C1–H7 1.068 1.062 -20.8
C3–H8 1.094 1.091 -0.7
C3–H9 1.087 1.092 30.4
C4–H10 1.160 1.081 -172.1
O6–H11 1.011 0.959 -204.4